Isomers of C18H25F2N3 (computed, isolated molecules, 298.15 K, ±1.4 kJ/mol)

| isomer | ΔH relative to the lowest isomer listed (kJ/mol) |
| --- | --- |
| CN(c1ccccn1)[C@]12CCC[C@@H]3CCC[C@@]31CCN2C(F)F | 0.0 |
| CN(c1ccccn1)[C@]12CCC[C@H]3CCC[C@@]31CCN2C(F)F | 2.5 |
| CN(c1ccccn1)[C@]12CCC[C@H]3CCC[C@]31CCN2C(F)F | 35.0 |
| CN(c1ccccn1)[C@]12CCC[C@@H]3CCC[C@]31CCN2C(F)F | 155.3 |